## Conformers of CC(C)[C@H]1C(=O)N[C@@H]1CN, computed (gas phase, atoms numbered as in the SMILES, hydrogens last, ±0.4 kJ/mol)

| conformer | shape | relative energy (kJ/mol) |
| --- | --- | --- |
| 1 | C1-C2-C4-C5 70°; N7-C8-C9-N10 65°; C8-C9-N10-H23 167° | 0.00 |
| 2 | C1-C2-C4-C5 -167°; N7-C8-C9-N10 -54°; C8-C9-N10-H23 -179° | 0.26 |
| 3 | C1-C2-C4-C5 -171°; N7-C8-C9-N10 64°; C8-C9-N10-H23 -168° | 0.93 |
| 4 | C1-C2-C4-C5 70°; N7-C8-C9-N10 -52°; C8-C9-N10-H23 -67° | 1.58 |
| 5 | C1-C2-C4-C5 -46°; N7-C8-C9-N10 -55°; C8-C9-N10-H23 63° | 3.10 |